# Reaction thermochemistry (computed, gas phase, 298.15 K, ±2 to 4 kJ/mol)

reaction: type | ΔH (kJ/mol) | Gibbs energy of reaction (kJ/mol) | log10 K
CC(=O)c1cc2cccc(-c3ccccc3)c2[nH]1 + C#N (hydrogen cyanide) ⇌ CC(O)(C#N)c1cc2cccc(-c3ccccc3)c2[nH]1: addition of hydrogen cyanide to the carbonyl group | -18 | 31 | -5.5
CC(=O)CC(c1ccccc1)S(C)=O + O[N+](=O)[O-] (nitric acid) ⇌ CC(=O)CC(c1ccc([N+](=O)[O-])cc1)S(C)=O + O (water): nitration of the aromatic ring with nitric acid | -125 | -119 | 20.8
Cc1cccc(S(=O)(=O)NC[N+](=O)[O-])c1 + ClCl (chlorine) ⇌ Cc1ccc(Cl)c(S(=O)(=O)NC[N+](=O)[O-])c1 + Cl (hydrogen chloride): chlorination of the aromatic ring | -109 | -105 | 18.4
C1CCSCC1 + ClCl (chlorine) ⇌ ClC1CCCSC1 + Cl (hydrogen chloride): chlorination of a saturated carbon | -135 | -133 | 23.2
NC(=O)c1ccc2c(c1)CSCS2 + ClCl (chlorine) ⇌ NC(=O)c1ccc2c(c1)C(Cl)SCS2 + Cl (hydrogen chloride): chlorination of a saturated carbon | -118 | -115 | 20.1
CC(C)(C)C#N + ClCl (chlorine) ⇌ CC(C)(C#N)CCl + Cl (hydrogen chloride): chlorination of a saturated carbon | -112 | -112 | 19.7
C#CC=CCc1ccc(C#N)cc1 + ClCl (chlorine) ⇌ C#CC=CCc1ccc(C#N)c(Cl)c1 + Cl (hydrogen chloride): chlorination of the aromatic ring | -111 | -109 | 19.0
CSSCCCO ⇌ C=CCSSC + O (water): loss of water | 36 | -10 | 1.7